## Deprotonation enthalpies, calculated (gas phase, 298.15 K, from a machine-learned potential, ±2 kJ/mol)

### Nc1ccc(C(F)(F)F)[nH]1

| ion formed | atom | deprotonation enthalpy (kJ/mol) |
| --- | --- | --- |
| Nc1ccc(C(F)(F)F)[n-]1 | N | 1427.4 |
| [NH-]c1ccc(C(F)(F)F)[nH]1 | N | 1487.6 |

### Nc1ccc(O)[nH]1

| ion formed | atom | deprotonation enthalpy (kJ/mol) |
| --- | --- | --- |
| Nc1ccc([O-])[nH]1 | O | 1468.0 |
| Nc1ccc(O)[n-]1 | N | 1470.4 |
| [NH-]c1ccc(O)[nH]1 | N | 1553.7 |